One bond to hydrogen stretched or pressed: calculated positions (Å) and forces (eV/Å, ±0.009); atoms in the order of the SMILES, hydrogens last

molecule                            bond     relaxed length (Å)  length (Å)  force on H, away from its neighbour (eV/Å)  energy above the relaxed shape (eV)
CC(=O)/C=C/C=C/C=C/c1ccc(N)cc1      C6–H22   1.09                1.00        3.85                                        0.15
C=CC/C=C/N[C@H](C=C)C(=C)C          C9–H24   1.08                0.95        6.72                                        0.38
CSC/C=C\c1ccc(C#N)cc1               C1–H15   1.08                1.19        -2.63                                       0.16
C=CC/C=C/[C@H]1C[C@@H]1c1ccc(C)cc1  C14–H32  1.08                1.40        -4.70                                       1.03

CC(=O)/C=C/C=C/C=C/c1ccc(N)cc1

31
positions, forces
C -2.46 -0.19 -6.02 0.00 0.00 0.00
C -1.16 -0.96 -5.98 0.00 -0.02 0.01
O -0.73 -1.51 -6.98 0.00 0.00 -0.01
C -0.42 -1.05 -4.72 0.02 -0.01 -0.01
C -0.81 -0.48 -3.56 -0.09 0.07 0.04
C -0.07 -0.57 -2.33 -3.13 1.91 0.04
C -0.48 0.01 -1.18 -0.09 0.06 0.01
C 0.23 -0.07 0.07 0.00 -0.01 -0.05
C -0.22 0.52 1.20 0.00 0.00 0.01
C 0.41 0.49 2.51 -0.02 0.01 -0.01
C 1.62 -0.16 2.77 0.02 -0.02 -0.01
C 2.18 -0.17 4.04 0.03 -0.01 0.01
C 1.55 0.49 5.10 0.03 -0.01 0.02
N 2.14 0.53 6.36 -0.02 -0.01 -0.01
C 0.34 1.16 4.85 -0.01 0.01 0.01
C -0.21 1.15 3.58 -0.03 0.02 0.01
H -2.30 0.85 -5.74 0.00 0.00 0.00
H -3.18 -0.61 -5.32 0.00 0.00 0.00
H -2.87 -0.23 -7.02 -0.01 0.00 -0.01
H 0.50 -1.62 -4.77 0.00 0.00 -0.01
H -1.73 0.09 -3.53 0.00 0.00 -0.02
H 0.78 -1.09 -2.33 3.28 -2.01 -0.04
H -1.41 0.57 -1.18 0.01 0.00 0.01
H 1.15 -0.64 0.07 0.01 -0.01 0.01
H -1.15 1.07 1.14 0.00 0.00 0.01
H 2.14 -0.68 1.98 0.00 0.01 0.01
H 3.12 -0.68 4.22 -0.02 0.01 0.00
H 2.76 -0.23 6.56 0.00 0.01 0.00
H 1.50 0.70 7.12 0.01 0.00 -0.01
H -0.16 1.68 5.66 0.00 0.00 -0.01
H -1.14 1.67 3.41 0.01 -0.01 0.00

C=CC/C=C/N[C@H](C=C)C(=C)C

29
positions, forces
C -4.65 1.26 0.35 0.01 0.00 -0.01
C -3.66 1.23 -0.54 -0.01 0.02 0.01
C -2.84 0.01 -0.87 0.00 -0.03 0.00
C -1.39 0.20 -0.52 0.02 0.00 -0.03
C -0.43 0.22 -1.45 -0.03 0.01 0.00
N 0.92 0.48 -1.26 0.01 -0.01 0.00
C 1.49 0.48 0.08 0.01 0.04 0.00
C 2.92 0.94 -0.03 -0.16 -0.10 0.04
C 3.96 0.42 0.61 -5.93 -2.47 0.83
C 1.35 -0.84 0.81 0.01 0.00 0.02
C 1.01 -0.87 2.10 0.00 0.03 -0.02
C 1.64 -2.08 0.03 -0.01 -0.01 0.00
H -5.19 2.16 0.56 0.00 0.00 0.00
H -4.93 0.36 0.90 0.00 -0.01 0.00
H -3.38 2.14 -1.06 0.00 -0.01 0.01
H -2.93 -0.20 -1.94 0.00 0.00 0.00
H -3.25 -0.84 -0.33 0.00 0.01 0.00
H -1.15 0.34 0.52 0.00 0.00 0.02
H -0.69 0.06 -2.49 0.00 0.00 0.00
H 1.52 0.06 -1.95 0.00 0.00 0.00
H 0.94 1.24 0.65 0.00 -0.01 -0.01
H 3.06 1.78 -0.70 0.01 0.01 0.00
H 3.85 -0.41 1.30 -0.10 -0.01 -0.01
H 4.83 0.78 0.49 6.16 2.55 -0.84
H 0.94 -1.80 2.65 0.00 -0.01 0.01
H 0.79 0.04 2.64 0.00 -0.01 0.00
H 1.63 -2.96 0.67 0.00 0.01 0.00
H 0.89 -2.22 -0.75 0.00 0.00 0.00
H 2.62 -2.02 -0.46 0.01 0.00 0.00

CSC/C=C\c1ccc(C#N)cc1

24
positions, forces
C -2.46 1.48 -0.82 -0.35 -2.30 0.50
S -1.97 1.63 -2.55 -0.02 -0.05 0.09
C -0.43 0.67 -2.48 -0.01 -0.01 -0.03
C -0.72 -0.78 -2.22 0.01 -0.02 0.01
C -0.43 -1.47 -1.11 -0.01 0.02 -0.03
C 0.32 -0.98 0.06 0.00 0.00 0.00
C 1.55 -0.31 -0.07 -0.02 -0.01 0.01
C 2.23 0.15 1.04 0.01 0.00 -0.01
C 1.70 -0.06 2.32 0.03 0.01 0.01
C 2.39 0.42 3.47 -0.05 -0.02 -0.07
N 2.96 0.81 4.41 0.03 0.02 0.05
C 0.49 -0.75 2.46 -0.02 -0.02 0.00
C -0.18 -1.21 1.34 0.01 0.01 0.01
H -3.40 2.02 -0.72 -0.02 -0.09 0.01
H -2.62 0.34 -0.52 0.36 2.53 -0.63
H -1.71 1.94 -0.17 0.02 -0.09 0.04
H 0.04 0.80 -3.45 0.00 0.00 0.01
H 0.22 1.10 -1.72 0.02 0.01 0.01
H -1.31 -1.27 -2.99 0.01 0.01 0.01
H -0.81 -2.48 -1.03 0.00 -0.01 0.00
H 1.97 -0.17 -1.06 0.01 0.00 -0.01
H 3.17 0.66 0.94 0.00 0.00 0.00
H 0.09 -0.92 3.45 0.00 0.00 0.00
H -1.11 -1.74 1.46 0.00 0.00 0.00

C=CC/C=C/[C@H]1C[C@@H]1c1ccc(C)cc1

33
positions, forces
C -6.00 1.08 -0.24 -0.02 0.00 -0.02
C -4.94 0.55 0.37 0.01 -0.01 0.01
C -4.06 1.28 1.34 0.00 0.01 0.04
C -2.65 1.39 0.85 0.00 0.00 -0.01
C -1.59 0.86 1.47 -0.02 0.00 -0.02
C -0.20 0.95 1.00 0.05 -0.01 -0.01
C 0.92 1.09 2.00 -0.01 -0.02 0.02
C 0.74 -0.20 1.25 -0.01 0.02 0.04
C 1.72 -0.60 0.20 0.00 -0.03 -0.11
C 1.29 -0.97 -1.07 0.02 -0.02 -0.03
C 2.20 -1.37 -2.04 -0.06 0.05 0.14
C 3.57 -1.41 -1.77 0.49 -0.06 -0.04
C 4.56 -1.83 -2.83 -0.02 -0.06 -0.03
C 4.00 -1.04 -0.49 3.82 -0.09 0.92
C 3.09 -0.64 0.48 0.38 0.03 0.21
H -6.59 0.51 -0.94 0.01 0.00 0.01
H -6.29 2.11 -0.05 0.00 0.00 0.00
H -4.66 -0.48 0.16 0.00 0.00 0.00
H -4.48 2.28 1.50 0.00 -0.01 0.00
H -4.06 0.77 2.30 0.00 0.01 -0.02
H -2.50 1.92 -0.09 0.00 0.00 0.00
H -1.75 0.33 2.41 0.00 0.00 0.01
H -0.06 1.47 0.06 0.00 0.00 0.00
H 1.75 1.71 1.72 0.01 0.01 0.00
H 0.65 1.11 3.04 0.00 -0.01 -0.02
H 0.32 -1.02 1.82 0.01 0.00 -0.01
H 0.24 -0.94 -1.30 -0.02 0.00 0.00
H 1.85 -1.65 -3.02 0.02 -0.01 -0.01
H 5.53 -2.06 -2.39 -0.03 0.02 0.01
H 4.70 -1.03 -3.56 -0.01 0.02 -0.01
H 4.21 -2.71 -3.37 0.00 0.02 0.00
H 5.37 -1.08 -0.19 -4.58 0.12 -1.04
H 3.44 -0.36 1.46 -0.03 -0.01 -0.04